# Conformers, computed (gas phase, atoms numbered as in the SMILES, hydrogens last, from a machine-learned potential, ±0.4 kJ/mol)

## O=C(CCCO)Cc1ccccc1

conformer: shape | relative energy (kJ/mol)
1: O1-C2-C3-C4 35°; C2-C3-C4-C5 65°; C3-C4-C5-O6 60°; C4-C5-O6-H20 -95°; O1-C2-C7-C8 -104° | 0.00
2: O1-C2-C3-C4 79°; C2-C3-C4-C5 -48°; C3-C4-C5-O6 -51°; C4-C5-O6-H20 78°; O1-C2-C7-C8 -115°; hydrogen bond O6-H···O1 2.11 Å | 0.61
3: O1-C2-C3-C4 -14°; C2-C3-C4-C5 70°; C3-C4-C5-O6 -88°; C4-C5-O6-H20 44°; O1-C2-C7-C8 -116°; hydrogen bond O6-H···O1 1.87 Å | 5.52
4: O1-C2-C3-C4 -35°; C2-C3-C4-C5 -75°; C3-C4-C5-O6 50°; C4-C5-O6-H20 54°; O1-C2-C7-C8 -4° | 5.95
5: O1-C2-C3-C4 8°; C2-C3-C4-C5 70°; C3-C4-C5-O6 60°; C4-C5-O6-H20 -178°; O1-C2-C7-C8 112° | 6.37

## O=S(=O)(N[C@H]1CCCN1)c1ncon1

1: O1-S2-N4-C5 179°; S2-N4-C5-C6 115°; O1-S2-C10-N11 65° | 0.00
2: O1-S2-N4-C5 -172°; S2-N4-C5-C6 142°; O1-S2-C10-N11 -171° | 1.50
3: O1-S2-N4-C5 -178°; S2-N4-C5-C6 169°; O1-S2-C10-N11 66° | 1.92
4: O1-S2-N4-C5 180°; S2-N4-C5-C6 121°; O1-S2-C10-N11 64° | 2.15
5: O1-S2-N4-C5 43°; S2-N4-C5-C6 87°; O1-S2-C10-N11 -172° | 6.53